**Conformers (calculated, isolated molecules, atoms numbered as in the SMILES, hydrogens last, from a machine-learned potential, ±0.4 kJ/mol)**

**C=C[C@H](F)S/C=C/CC(=O)O**

| conformer | shape | energy above the lowest (kJ/mol) |
| --- | --- | --- |
| 1 | C1-C2-C3-F4 2°; C2-C3-S5-C6 52°; C3-S5-C6-C7 -147°; C6-C7-C8-C9 -133°; C7-C8-C9-O10 -12° | 0.00 |
| 2 | C1-C2-C3-F4 9°; C2-C3-S5-C6 -167°; C3-S5-C6-C7 144°; C6-C7-C8-C9 132°; C7-C8-C9-O10 11° | 1.00 |
| 3 | C1-C2-C3-F4 4°; C2-C3-S5-C6 52°; C3-S5-C6-C7 -147°; C6-C7-C8-C9 124°; C7-C8-C9-O10 8° | 1.14 |
| 4 | C1-C2-C3-F4 10°; C2-C3-S5-C6 -166°; C3-S5-C6-C7 145°; C6-C7-C8-C9 -126°; C7-C8-C9-O10 -9° | 2.10 |
| 5 | C1-C2-C3-F4 13°; C2-C3-S5-C6 53°; C3-S5-C6-C7 66°; C6-C7-C8-C9 122°; C7-C8-C9-O10 4° | 3.10 |

**C=C[C@H](F)S/C=C\CC(=O)O**

| conformer | shape | energy above the lowest (kJ/mol) |
| --- | --- | --- |
| 1 | C1-C2-C3-F4 8°; C2-C3-S5-C6 -166°; C3-S5-C6-C7 152°; C6-C7-C8-C9 -149°; C7-C8-C9-O10 -7° | 0.00 |
| 2 | C1-C2-C3-F4 -123°; C2-C3-S5-C6 -177°; C3-S5-C6-C7 151°; C6-C7-C8-C9 -147°; C7-C8-C9-O10 -6° | 1.99 |
| 3 | C1-C2-C3-F4 3°; C2-C3-S5-C6 53°; C3-S5-C6-C7 -155°; C6-C7-C8-C9 -102°; C7-C8-C9-O10 113° | 3.89 |
| 4 | C1-C2-C3-F4 -126°; C2-C3-S5-C6 -170°; C3-S5-C6-C7 107°; C6-C7-C8-C9 -83°; C7-C8-C9-O10 18° | 4.77 |
| 5 | C1-C2-C3-F4 -121°; C2-C3-S5-C6 -175°; C3-S5-C6-C7 153°; C6-C7-C8-C9 -133°; C7-C8-C9-O10 131° | 6.30 |